**Computed tautomers (gas phase, 298.15 K, ±1.5 kJ/mol)**

tautomer A: tautomer B; ΔH (A to B) (kJ/mol); ΔG (A to B) (kJ/mol); B at equilibrium (%)
- CC(=O)OCS(C)=O: C=C(O)OCS(C)=O; 88; 94; <1
- CC(=O)OC(Cl)CO: C=C(O)OC(Cl)CO; 109; 112; <1
- O=[N+]([O-])C1CCO1: [O-][N+](O)=C1CCO1; 67; 65; <1
- CC(=O)C1CC1CO: C=C(O)C1CC1CO; 54; 56; <1
- CC(=O)C1CC1CO: CC(O)=C1CC1CO; 86; 84; <1